Conformers, calculated (isolated molecules, atoms numbered as in the SMILES, hydrogens last, from a machine-learned potential, ±0.4 kJ/mol)

NCc1ccnc(C(F)(F)F)c1:

conformer	shape	ΔE (kJ/mol)
1	H13-N1-C2-C3 169°; N1-C2-C3-C4 -19°; N6-C7-C8-F9 -59°	0.0
2	H13-N1-C2-C3 -171°; N1-C2-C3-C4 -157°; N6-C7-C8-F9 179°	0.5
3	H13-N1-C2-C3 -60°; N1-C2-C3-C4 -96°; N6-C7-C8-F9 -60°	3.0

NCc1ccnc(C=O)c1:

conformer	shape	ΔE (kJ/mol)
1	H11-N1-C2-C3 -72°; N1-C2-C3-C4 -29°; N6-C7-C8-O9 179°	0.0
2	H11-N1-C2-C3 71°; N1-C2-C3-C4 -158°; N6-C7-C8-O9 179°	2.2
3	H11-N1-C2-C3 57°; N1-C2-C3-C4 -91°; N6-C7-C8-O9 180°	3.0
4	H11-N1-C2-C3 -171°; N1-C2-C3-C4 -150°; N6-C7-C8-O9 -1°	18.3
5	H11-N1-C2-C3 -71°; N1-C2-C3-C4 -25°; N6-C7-C8-O9 0°	18.9

NCc1ccnc(F)c1:

conformer	shape	ΔE (kJ/mol)
1	H10-N1-C2-C3 -69°; N1-C2-C3-C4 -33°	0.0
2	H10-N1-C2-C3 58°; N1-C2-C3-C4 -90°	2.0

NCc1ccnc(S)c1:

conformer	shape	ΔE (kJ/mol)
1	H10-N1-C2-C3 70°; N1-C2-C3-C4 -158°; N6-C7-S8-H16 1°	0.0
2	H10-N1-C2-C3 173°; N1-C2-C3-C4 -33°; N6-C7-S8-H16 0°	0.3
3	H10-N1-C2-C3 -60°; N1-C2-C3-C4 82°; N6-C7-S8-H16 0°	1.7
4	H10-N1-C2-C3 71°; N1-C2-C3-C4 -156°; N6-C7-S8-H16 -180°	3.4
5	H10-N1-C2-C3 -59°; N1-C2-C3-C4 93°; N6-C7-S8-H16 180°	6.0

Nc1cc(C(=O)O)ccn1:

conformer	shape	ΔE (kJ/mol)
1	H11-N1-C2-C3 165°; C3-C4-C5-O6 0°; C4-C5-O7-H14 -180°	0.0
2	H11-N1-C2-C3 165°; C3-C4-C5-O6 -180°; C4-C5-O7-H14 180°	0.6
3	H11-N1-C2-C3 25°; C3-C4-C5-O6 -22°; C4-C5-O7-H14 -6°	22.6
4	H11-N1-C2-C3 -166°; C3-C4-C5-O6 -154°; C4-C5-O7-H14 7°	26.1

Nc1cc(C2CC2)ccn1:

conformer	shape	ΔE (kJ/mol)
1	H11-N1-C2-C3 -164°; C3-C4-C5-C6 32°	0.0
2	H11-N1-C2-C3 -28°; C3-C4-C5-C6 51°	5.8